**Reaction energies (calculated, gas phase, 298.15 K, ±0.5 kcal/mol)**

{"reaction": "OCC(O)CCl = OCC=CCl + O", "heat_of_reaction_kcal_per_mol": 14.6}
{"reaction": "OCC(O)CCl + C = CC(O)CO + CCl", "heat_of_reaction_kcal_per_mol": 4.8}
{"reaction": "OCC(O)CCl + C = CCCl + OCCO", "heat_of_reaction_kcal_per_mol": 7.2}
{"reaction": "OCC(O)CCl + ClCl = OCC(O)C(Cl)Cl + Cl", "heat_of_reaction_kcal_per_mol": -26.6}
{"reaction": "OCC(O)CCl + ClCl = OC(Cl)C(O)CCl + Cl", "heat_of_reaction_kcal_per_mol": -33.0}
{"reaction": "OCC(O)CCl = O=C(CO)CCl + [H][H]", "heat_of_reaction_kcal_per_mol": 18.3}
{"reaction": "OCC(O)CCl = C=C(O)CO + Cl", "heat_of_reaction_kcal_per_mol": 11.9}
{"reaction": "OCC(O)CCl = OC=CCCl + O", "heat_of_reaction_kcal_per_mol": 9.3}
{"reaction": "OCC(O)CF = OCC=CF + O", "heat_of_reaction_kcal_per_mol": 13.0}
{"reaction": "OCC(O)CF + ClCl = OCC(O)(Cl)CF + Cl", "heat_of_reaction_kcal_per_mol": -33.3}
{"reaction": "OCC(O)CF = OC=CCF + O", "heat_of_reaction_kcal_per_mol": 8.5}
{"reaction": "OCC(O)CF + ClCl = OCC(O)C(F)Cl + Cl", "heat_of_reaction_kcal_per_mol": -29.9}
{"reaction": "OCC(O)CF = O=C(CO)CF + [H][H]", "heat_of_reaction_kcal_per_mol": 17.6}
{"reaction": "OCC(O)CF + C = CCO + OCCF", "heat_of_reaction_kcal_per_mol": 7.4}
{"reaction": "OCC(O)CF = O=CC(O)CF + [H][H]", "heat_of_reaction_kcal_per_mol": 19.8}
{"reaction": "OCC(O)CF + C = CCF + OCCO", "heat_of_reaction_kcal_per_mol": 6.2}
{"reaction": "OCC(O)C[SiH3] = OCC=C[SiH3] + O", "heat_of_reaction_kcal_per_mol": 12.5}
{"reaction": "OCC(O)C[SiH3] = OC=CC[SiH3] + O", "heat_of_reaction_kcal_per_mol": 8.1}
{"reaction": "OCC(O)C[SiH3] + ClCl = OC(Cl)C(O)C[SiH3] + Cl", "heat_of_reaction_kcal_per_mol": -34.7}
{"reaction": "OCC(O)C[SiH3] + ClCl = OCC(O)(Cl)C[SiH3] + Cl", "heat_of_reaction_kcal_per_mol": -36.5}
{"reaction": "OCC(O)C[SiH3] = O=CC(O)C[SiH3] + [H][H]", "heat_of_reaction_kcal_per_mol": 18.1}
{"reaction": "OCC(O)C[SiH3] + C = CCO + OCC[SiH3]", "heat_of_reaction_kcal_per_mol": 8.5}
{"reaction": "OCC(O)C[SiH3] = O=C(CO)C[SiH3] + [H][H]", "heat_of_reaction_kcal_per_mol": 12.2}
{"reaction": "OCC(O)C[SiH3] + C = CC[SiH3] + OCCO", "heat_of_reaction_kcal_per_mol": 7.7}
{"reaction": "OCC(O)O + ClCl = OC(O)C(O)Cl + Cl", "heat_of_reaction_kcal_per_mol": -32.5}
{"reaction": "OCC(O)O = O=C(O)CO + [H][H]", "heat_of_reaction_kcal_per_mol": 3.9}
{"reaction": "OCC(O)O + ClCl = OCC(O)(O)Cl + Cl", "heat_of_reaction_kcal_per_mol": -34.2}
{"reaction": "OCC(O)O = O=CC(O)O + [H][H]", "heat_of_reaction_kcal_per_mol": 22.7}
{"reaction": "OCC(O)O + C = CCO + OCO", "heat_of_reaction_kcal_per_mol": 9.9}
{"reaction": "OCC(O)O = OC=CO + O", "heat_of_reaction_kcal_per_mol": 15.8}
{"reaction": "OCC(O)O + C = CC(O)O + CO", "heat_of_reaction_kcal_per_mol": 7.2}
{"reaction": "OCC(O)O = C=C(O)O + O", "heat_of_reaction_kcal_per_mol": 7.8}
{"reaction": "OCC(O)S = C=C(O)S + O", "heat_of_reaction_kcal_per_mol": 7.9}
{"reaction": "OCC(O)S = O=CC(O)S + [H][H]", "heat_of_reaction_kcal_per_mol": 19.3}
{"reaction": "OCC(O)S + C = CC(O)S + CO", "heat_of_reaction_kcal_per_mol": 6.9}
{"reaction": "OCC(O)S = O=C(S)CO + [H][H]", "heat_of_reaction_kcal_per_mol": 11.2}
{"reaction": "OCC(O)S + ClCl = OCC(O)(S)Cl + Cl", "heat_of_reaction_kcal_per_mol": -31.2}
{"reaction": "OCC(O)S = OC=CS + O", "heat_of_reaction_kcal_per_mol": 6.1}
{"reaction": "OCC(O)S + C = CCO + OCS", "heat_of_reaction_kcal_per_mol": 8.0}
{"reaction": "OCC(O)S + ClCl = OC(S)C(O)Cl + Cl", "heat_of_reaction_kcal_per_mol": -32.1}
{"reaction": "OCCC(F)F = C=CC(F)F + O", "heat_of_reaction_kcal_per_mol": 11.4}
{"reaction": "OCCC(F)F = O=CCC(F)F + [H][H]", "heat_of_reaction_kcal_per_mol": 19.6}
{"reaction": "OCCC(F)F + ClCl = OCC(Cl)C(F)F + Cl", "heat_of_reaction_kcal_per_mol": -27.7}
{"reaction": "OCCC(F)F + C = CCC(F)F + CO", "heat_of_reaction_kcal_per_mol": 5.6}
{"reaction": "OCCC(F)F + C = CCCO + FCF", "heat_of_reaction_kcal_per_mol": 9.9}
{"reaction": "OCCC(F)F + ClCl = OCCC(F)(F)Cl + Cl", "heat_of_reaction_kcal_per_mol": -29.5}
{"reaction": "OCCC(O)O + ClCl = OC(O)CC(O)Cl + Cl", "heat_of_reaction_kcal_per_mol": -34.4}
{"reaction": "OCCC(O)O = C=CC(O)O + O", "heat_of_reaction_kcal_per_mol": 12.4}
{"reaction": "OCCC(O)O + ClCl = OCCC(O)(O)Cl + Cl", "heat_of_reaction_kcal_per_mol": -35.4}
{"reaction": "OCCC(O)O = O=C(O)CCO + [H][H]", "heat_of_reaction_kcal_per_mol": 1.6}
{"reaction": "OCCC(O)O + C = CCC(O)O + CO", "heat_of_reaction_kcal_per_mol": 7.6}
{"reaction": "OCCC(O)O = O=CCC(O)O + [H][H]", "heat_of_reaction_kcal_per_mol": 18.4}
{"reaction": "OCCC(O)O = OC=CCO + O", "heat_of_reaction_kcal_per_mol": 15.6}
{"reaction": "OCCC(O)O + C = CC(O)O + CCO", "heat_of_reaction_kcal_per_mol": 4.4}
{"reaction": "OCCC1CO1 + ClCl = OC(Cl)CC1CO1 + Cl", "heat_of_reaction_kcal_per_mol": -34.7}
{"reaction": "OCCC1CO1 + C = CC1CO1 + CCO", "heat_of_reaction_kcal_per_mol": 3.6}
{"reaction": "OCCC1CO1 + O = OCCC(O)CO", "heat_of_reaction_kcal_per_mol": -23.1}
{"reaction": "OCCC1CO1 = C=CC1CO1 + O", "heat_of_reaction_kcal_per_mol": 9.3}
{"reaction": "OCCC1CO1 = O=CCC1CO1 + [H][H]", "heat_of_reaction_kcal_per_mol": 18.9}
{"reaction": "OCCC1CO1 + ClCl = OCCC1(Cl)CO1 + Cl", "heat_of_reaction_kcal_per_mol": -31.2}
{"reaction": "OCCC1CO1 + C = CCC1CO1 + CO", "heat_of_reaction_kcal_per_mol": 6.6}
{"reaction": "C=C(C)C(F)Cl + O = CC(CO)C(F)Cl", "heat_of_reaction_kcal_per_mol": -8.7}
{"reaction": "C=C(C)C(F)Cl + BrBr = CC(Br)(CBr)C(F)Cl", "heat_of_reaction_kcal_per_mol": -26.3}
{"reaction": "C=C(C)C(F)Cl + Br = CC(CBr)C(F)Cl", "heat_of_reaction_kcal_per_mol": -16.3}
{"reaction": "C=C(C)C(F)Cl + ClCl = C=C(CCl)C(F)Cl + Cl", "heat_of_reaction_kcal_per_mol": -26.1}
{"reaction": "C=C(C)C(F)Cl + Cl = CC(C)(Cl)C(F)Cl", "heat_of_reaction_kcal_per_mol": -16.4}
{"reaction": "C=C(C)C(F)Cl + C=CC=C = CC1(C(F)Cl)CC=CCC1", "heat_of_reaction_kcal_per_mol": -40.3}
{"reaction": "C=C(C)C(F)Cl + C = C=C(C)C + FCCl", "heat_of_reaction_kcal_per_mol": 6.4}
{"reaction": "C=C(C)C(F)Cl + Br = CC(C)(Br)C(F)Cl", "heat_of_reaction_kcal_per_mol": -18.0}
{"reaction": "CC#CC(F)Cl + O = CC#CC(O)F + Cl", "heat_of_reaction_kcal_per_mol": -4.2}
{"reaction": "CC#CC(F)Cl + C = CC#CC + FCCl", "heat_of_reaction_kcal_per_mol": 0.6}
{"reaction": "CC#CC(F)Cl + [H][H] = CC=CC(F)Cl", "heat_of_reaction_kcal_per_mol": -44.4}
{"reaction": "CC#CC(F)Cl + ClCl = FC(Cl)C#CCCl + Cl", "heat_of_reaction_kcal_per_mol": -22.6}
{"reaction": "CC#CC(F)Cl + ClCl = CC#CC(F)(Cl)Cl + Cl", "heat_of_reaction_kcal_per_mol": -24.9}
{"reaction": "CN(C)C(F)Cl + ClCl = CN(C)C(F)(Cl)Cl + Cl", "heat_of_reaction_kcal_per_mol": -25.1}
{"reaction": "CN(C)C(F)Cl + ClCl = CN(CCl)C(F)Cl + Cl", "heat_of_reaction_kcal_per_mol": -29.5}
{"reaction": "CN(C)C(F)Cl + O = CN(C)C(O)F + Cl", "heat_of_reaction_kcal_per_mol": -2.1}
{"reaction": "CP(C)C(F)Cl + ClCl = CP(C)C(F)(Cl)Cl + Cl", "heat_of_reaction_kcal_per_mol": -27.9}
{"reaction": "CP(C)C(F)Cl + ClCl = CP(CCl)C(F)Cl + Cl", "heat_of_reaction_kcal_per_mol": -25.8}
{"reaction": "CP(C)C(F)Cl + O = CP(C)C(O)F + Cl", "heat_of_reaction_kcal_per_mol": -2.0}